Calculated proton affinities of CN(CO)C(=O)CC(=O)O (gas phase, 298.15 K, from a machine-learned potential, ±2 kJ/mol)

ion formed,atom,proton affinity (kJ/mol)
CN(CO)C(=[OH+])CC(=O)O,O,909